Conformers (calculated, isolated molecules, atoms numbered as in the SMILES, hydrogens last, ±0.1 kcal/mol)

C1CC[C@H]2COCC[C@@H]2COC1:

conformer,shape,energy above the lowest (kcal/mol)
1,C3 on C4 equatorial; C10 on C9 equatorial,0.00
2,C3 on C4 equatorial; C10 on C9 equatorial,1.09
3,C3 on C4 equatorial; C10 on C9 equatorial,3.54
4,differs in other angles,4.76
5,differs in other angles,6.22

CC(=O)C[C@@H]1C=C[C@@H](C2CC2)C=C1:

conformer,shape,energy above the lowest (kcal/mol)
1,C1-C2-C4-C5 -167°; C2-C4-C5-C6 -169°; C7-C8-C9-C10 -152°,0.00
2,C1-C2-C4-C5 -167°; C2-C4-C5-C6 -168°; C7-C8-C9-C10 154°,1.26
3,C1-C2-C4-C5 -166°; C2-C4-C5-C6 -169°; C7-C8-C9-C10 43°,1.32
4,C1-C2-C4-C5 -82°; C2-C4-C5-C6 -65°; C7-C8-C9-C10 -154°,1.64
5,C1-C2-C4-C5 94°; C2-C4-C5-C6 59°; C7-C8-C9-C10 -152°,1.81

CC[C@H](Br)c1cccs1:

conformer,shape,energy above the lowest (kcal/mol)
1,C1-C2-C3-Br4 -174°; C2-C3-C5-C6 -130°,0.00
2,C1-C2-C3-Br4 -64°; C2-C3-C5-C6 -133°,0.29
3,C1-C2-C3-Br4 -174°; C2-C3-C5-C6 53°,0.75
4,C1-C2-C3-Br4 -64°; C2-C3-C5-C6 28°,0.75
5,C1-C2-C3-Br4 64°; C2-C3-C5-C6 89°,1.54

18
CC[C@H](Br)c1cccs1 conformer 1, 0.00 kcal/mol
C -0.3267 1.1103 1.9785
C 0.9320 0.2964 1.7045
C 0.6451 -0.8706 0.7730
Br 2.2732 -1.9820 0.6375
C 0.1775 -0.4876 -0.5819
C -0.9192 -0.9734 -1.2401
C -1.1108 -0.3762 -2.5154
C -0.1505 0.5512 -2.7993
S 0.9848 0.7040 -1.5269
H -1.1035 0.4865 2.4215
H -0.7243 1.5439 1.0622
H -0.1103 1.9201 2.6728
H 1.7054 0.9246 1.2589
H 1.3395 -0.0977 2.6347
H -0.0865 -1.5428 1.2156
H -1.5619 -1.7334 -0.8206
H -1.9173 -0.6240 -3.1875
H -0.0465 1.1506 -3.6876

18
CC[C@H](Br)c1cccs1 conformer 2, 0.29 kcal/mol
C 1.1091 2.6050 -1.0516
C 0.2207 1.6191 -0.3125
C 0.4515 0.1685 -0.7025
Br -0.0356 -0.0925 -2.6045
C -0.2814 -0.8129 0.1344
C 0.2257 -1.9514 0.6995
C -0.7367 -2.6691 1.4591
C -1.9584 -2.0601 1.4509
S -1.9459 -0.6183 0.5293
H 0.9231 3.6193 -0.7034
H 0.9240 2.5727 -2.1231
H 2.1624 2.3796 -0.8823
H -0.8324 1.8635 -0.4637
H 0.4072 1.6806 0.7628
H 1.5119 -0.0737 -0.6813
H 1.2518 -2.2610 0.5673
H -0.5333 -3.5891 1.9839
H -2.8639 -2.3801 1.9377

18
CC[C@H](Br)c1cccs1 conformer 3, 0.75 kcal/mol
C -0.9627 -0.2085 2.0415
C 0.4380 0.3389 1.7985
C 1.1390 -0.4122 0.6764
Br 3.0059 0.2180 0.5627
C 0.4741 -0.2691 -0.6468
C 0.1099 0.8772 -1.3016
C -0.5480 0.6211 -2.5324
C -0.6740 -0.7157 -2.7899
S 0.0114 -1.6594 -1.5413
H -0.9294 -1.2670 2.3015
H -1.5867 -0.0993 1.1557
H -1.4410 0.3227 2.8623
H 0.3948 1.3975 1.5393
H 1.0423 0.2541 2.7011
H 1.2433 -1.4641 0.9339
H 0.3249 1.8655 -0.9234
H -0.9103 1.3902 -3.1965
H -1.1316 -1.1899 -3.6410

18
CC[C@H](Br)c1cccs1 conformer 4, 0.75 kcal/mol
C -0.8767 -2.8256 -0.3521
C -0.5977 -1.4377 0.2007
C 0.1933 -0.5534 -0.7477
Br 1.9966 -1.3284 -1.0322
C 0.3386 0.8503 -0.2836
C 0.3534 1.3286 0.9998
C 0.5268 2.7367 1.0612
C 0.6411 3.3020 -0.1770
S 0.5395 2.1288 -1.4158
H -1.4136 -2.7644 -1.2990
H -1.4887 -3.3960 0.3442
H 0.0474 -3.3734 -0.5220
H -1.5395 -0.9185 0.3950
H -0.0671 -1.5065 1.1508
H -0.2386 -0.5848 -1.7457
H 0.2504 0.6981 1.8692
H 0.5617 3.3029 1.9787
H 0.7731 4.3413 -0.4243

NC(=O)[C@H]1C(=O)N[C@H]1c1ccco1:

conformer,shape,energy above the lowest (kcal/mol)
1,H14-N1-C2-O3 2°; N1-C2-C4-C5 29°; N7-C8-C9-C10 -132°; hydrogen bond N1-H···O6 2.21 Å,0.00
2,H14-N1-C2-O3 -2°; N1-C2-C4-C5 27°; N7-C8-C9-C10 26°; hydrogen bond N1-H···O6 2.22 Å,0.62
3,H14-N1-C2-O3 -174°; N1-C2-C4-C5 15°; N7-C8-C9-C10 177°; hydrogen bond N1-H···O6 2.21 Å,2.00

O=C(Nc1nn[nH]n1)c1cccc(S[C@H]2CCNC2)c1:

conformer,shape,energy above the lowest (kcal/mol)
1,O1-C2-N3-C4 171°; C2-N3-C4-N5 136°; O1-C2-C9-C10 -36°; C12-C13-S14-C15 -67°; C13-S14-C15-C16 -157°; hydrogen bond N7-H···N18 1.81 Å,0.00
2,O1-C2-N3-C4 162°; C2-N3-C4-N5 175°; O1-C2-C9-C10 -37°; C12-C13-S14-C15 -68°; C13-S14-C15-C16 -165°; hydrogen bond N7-H···N18 2.12 Å,0.99
3,O1-C2-N3-C4 155°; C2-N3-C4-N5 -107°; O1-C2-C9-C10 -47°; C12-C13-S14-C15 -71°; C13-S14-C15-C16 -152°; hydrogen bond N7-H···N18 1.87 Å,2.08
4,O1-C2-N3-C4 -2°; C2-N3-C4-N5 -163°; O1-C2-C9-C10 23°; C12-C13-S14-C15 -52°; C13-S14-C15-C16 -180°,6.81

CC(=O)C/C=C(/C1CC1)[C@H]1CO1:

conformer,shape,energy above the lowest (kcal/mol)
1,C1-C2-C4-C5 -164°; C2-C4-C5-C6 73°; C5-C6-C7-C8 28°; C5-C6-C10-C11 -81°,0.00
2,C1-C2-C4-C5 -94°; C2-C4-C5-C6 117°; C5-C6-C7-C8 -96°; C5-C6-C10-C11 -101°,1.24
3,C1-C2-C4-C5 -91°; C2-C4-C5-C6 114°; C5-C6-C7-C8 20°; C5-C6-C10-C11 -102°,1.66
4,C1-C2-C4-C5 171°; C2-C4-C5-C6 -162°; C5-C6-C7-C8 95°; C5-C6-C10-C11 -89°,1.97
5,C1-C2-C4-C5 -69°; C2-C4-C5-C6 -92°; C5-C6-C7-C8 28°; C5-C6-C10-C11 83°,3.20